**Reaction enthalpies from bond strengths (calculated, isolated molecules, 298.15 K, bond dissociation enthalpies in kcal/mol, ±0.5 kcal/mol)**

CSc1csc(C2CC2)n1 + chlorine, ClCl -> hydrogen chloride, Cl + CSc1nc(C2CC2)sc1Cl: ΔH -24.6 kcal/mol
  broken: H-C in CSc1csc(C2CC2)n1 118.7, Cl-Cl in chlorine, ClCl 57.8
  formed: H-Cl in hydrogen chloride, Cl 103.0, C-Cl in CSc1nc(C2CC2)sc1Cl 98.1